Calculated bond dissociation enthalpies of CC(=O)Oc1cc(C=O)ccn1 (isolated molecules, 298.15 K, ±0.02 eV)

bond: radicals formed; bond dissociation enthalpy (eV)
C-O: acetyl radical (C[C]=O) + [O]c1cc(C=O)ccn1; 3.518
C-H: CC(=O)Oc1cc([C]=O)ccn1 + hydrogen atom ([H]); 3.975
C-C: methyl radical ([CH3]) + O=[C]Oc1cc(C=O)ccn1; 4.032
C-C: CC(=O)Oc1c[c]ccn1 + formyl radical ([CH]=O); 4.203
C-O: CC([O])=O + O=Cc1c[c]ncc1; 4.270
C-H: [CH2]C(=O)Oc1cc(C=O)ccn1 + hydrogen atom ([H]); 4.273
C-H: CC(=O)Oc1cc(C=O)c[c]n1 + hydrogen atom ([H]); 4.717
C-H: CC(=O)Oc1[c]c(C=O)ccn1 + hydrogen atom ([H]); 4.950
C-H: CC(=O)Oc1cc(C=O)[c]cn1 + hydrogen atom ([H]); 4.992